## Conformers (calculated, isolated molecules, atoms numbered as in the SMILES, hydrogens last, ±0.1 kcal/mol)

### CC(=O)N[C@@H]1CC[C@@H]([C@H](C)CS(N)(=O)=O)C1

conformer: shape, ΔE (kcal/mol)
- 1: C1-C2-N4-C5 177°; C2-N4-C5-C6 -81°; C7-C8-C9-C10 -54°; C8-C9-C11-S12 -153°; C9-C11-S12-N13 65°, 0.00
- 2: C1-C2-N4-C5 -177°; C2-N4-C5-C6 65°; C7-C8-C9-C10 -57°; C8-C9-C11-S12 -153°; C9-C11-S12-N13 66°, 0.01
- 3: C1-C2-N4-C5 -178°; C2-N4-C5-C6 -74°; C7-C8-C9-C10 -58°; C8-C9-C11-S12 54°; C9-C11-S12-N13 63°, 0.16
- 4: C1-C2-N4-C5 -178°; C2-N4-C5-C6 -76°; C7-C8-C9-C10 -175°; C8-C9-C11-S12 -148°; C9-C11-S12-N13 67°, 0.60
- 5: C1-C2-N4-C5 -178°; C2-N4-C5-C6 -78°; C7-C8-C9-C10 -174°; C8-C9-C11-S12 -151°; C9-C11-S12-N13 178°, 0.62

### CC(=O)N[C@@H]1CC[C@@H]([C@@H](O)c2ccncn2)[C@@H](C(=O)OCN)C1

- 1: C1-C2-N4-C5 -179°; C2-N4-C5-C6 -145°; C7-C8-C9-O10 -175°; C8-C9-O10-H35 -165°; C8-C9-C11-C12 -79°; N4 on C5 equatorial; C9 on C8 equatorial; C18 on C17 axial, 0.00
- 2: C1-C2-N4-C5 178°; C2-N4-C5-C6 -161°; C7-C8-C9-O10 -58°; C8-C9-O10-H35 94°; C8-C9-C11-C12 95°; N4 on C5 equatorial; C9 on C8 equatorial; C18 on C17 axial; hydrogen bond O10-H···N16 2.13 Å, 1.82
- 3: C1-C2-N4-C5 176°; C2-N4-C5-C6 -159°; C7-C8-C9-O10 70°; C8-C9-O10-H35 135°; C8-C9-C11-C12 50°; N4 on C5 axial; C9 on C8 axial; C18 on C17 equatorial; hydrogen bond O10-H···N16 1.94 Å, 2.61
- 4: C1-C2-N4-C5 176°; C2-N4-C5-C6 -160°; C7-C8-C9-O10 -67°; C8-C9-O10-H35 105°; C8-C9-C11-C12 87°; N4 on C5 axial; C9 on C8 axial; C18 on C17 equatorial; hydrogen bond O10-H···N16 2.01 Å, 2.67
- 5: C1-C2-N4-C5 177°; C2-N4-C5-C6 -84°; C7-C8-C9-O10 173°; C8-C9-O10-H35 -171°; C8-C9-C11-C12 -80°; N4 on C5 equatorial; C9 on C8 equatorial; C18 on C17 axial, 5.45

### CC(=O)N[C@@H]1CC[C@@H]([C@@H](O)c2ccncn2)[C@H](C(=O)OCN)C1

- 1: C1-C2-N4-C5 179°; C2-N4-C5-C6 -82°; C7-C8-C9-O10 69°; C8-C9-O10-H35 115°; C8-C9-C11-C12 67°; N4 on C5 equatorial; C9 on C8 equatorial; C18 on C17 equatorial; hydrogen bond O10-H···N16 1.98 Å, 0.00
- 2: C1-C2-N4-C5 176°; C2-N4-C5-C6 -79°; C7-C8-C9-O10 174°; C8-C9-O10-H35 77°; C8-C9-C11-C12 99°; N4 on C5 equatorial; C9 on C8 equatorial; C18 on C17 equatorial; hydrogen bond O10-H···N16 2.23 Å, 0.70
- 3: C1-C2-N4-C5 179°; C2-N4-C5-C6 -79°; C7-C8-C9-O10 169°; C8-C9-O10-H35 77°; C8-C9-C11-C12 98°; N4 on C5 equatorial; C9 on C8 equatorial; C18 on C17 equatorial, 2.06
- 4: C1-C2-N4-C5 -179°; C2-N4-C5-C6 -159°; C7-C8-C9-O10 -67°; C8-C9-O10-H35 108°; C8-C9-C11-C12 77°; N4 on C5 equatorial; C9 on C8 equatorial; C18 on C17 equatorial; hydrogen bond O10-H···N16 1.99 Å, 2.90
- 5: C1-C2-N4-C5 -179°; C2-N4-C5-C6 -157°; C7-C8-C9-O10 -180°; C8-C9-O10-H35 87°; C8-C9-C11-C12 95°; hydrogen bond O10-H···N16 2.13 Å, 3.42

### CC(=O)N[C@@H]1CC[C@@H]([C@H](O)c2ccncn2)[C@@H](C(=O)OCN)C1

- 1: C1-C2-N4-C5 -179°; C2-N4-C5-C6 -147°; C7-C8-C9-O10 -65°; C8-C9-O10-H35 -87°; C8-C9-C11-C12 -97°; N4 on C5 equatorial; C9 on C8 equatorial; C18 on C17 axial; hydrogen bond O10-H···N16 2.14 Å; hydrogen bond N22-H···O3 2.19 Å, 0.00
- 2: C1-C2-N4-C5 -179°; C2-N4-C5-C6 63°; C7-C8-C9-O10 54°; C8-C9-O10-H35 -108°; C8-C9-C11-C12 -69°; N4 on C5 equatorial; C9 on C8 equatorial; C18 on C17 axial; hydrogen bond O10-H···N16 1.99 Å, 0.17
- 3: C1-C2-N4-C5 176°; C2-N4-C5-C6 -76°; C7-C8-C9-O10 55°; C8-C9-O10-H35 -105°; C8-C9-C11-C12 -70°; N4 on C5 equatorial; C9 on C8 equatorial; C18 on C17 axial; hydrogen bond O10-H···N16 1.99 Å, 0.58
- 4: C1-C2-N4-C5 -180°; C2-N4-C5-C6 64°; C7-C8-C9-O10 41°; C8-C9-O10-H35 47°; C8-C9-C11-C12 120°; N4 on C5 equatorial; C9 on C8 equatorial; C18 on C17 axial; hydrogen bond O10-H···O19 1.81 Å, 2.19
- 5: C1-C2-N4-C5 -179°; C2-N4-C5-C6 62°; C7-C8-C9-O10 55°; C8-C9-O10-H35 -109°; C8-C9-C11-C12 -67°; N4 on C5 equatorial; C9 on C8 equatorial; C18 on C17 axial; hydrogen bond O10-H···N16 1.98 Å, 2.78